**Proton affinities (calculated, isolated molecules, 298.15 K, ±0.019 eV)**

**COC(C)(C)CF**

ion formed: atom, proton affinity (eV)
C[OH+]C(C)(C)CF: O, 8.623

**COC(C)(C)CN(C)C**

COC(C)(C)C[NH+](C)C: N, 10.278

**COC(C)(C)CO**

C[OH+]C(C)(C)CO: O, 8.933